# Bond lengths and angles (calculated, gas phase, atoms numbered as in the SMILES, hydrogens last)

## O=S(=O)(Nc1ccncn1)[C@H]1CCC[C@H]2NCN[C@]23CCC[C@H]13

bond: length (Å)
- O1=S2: 1.426
- S2=O3: 1.427
- S2-N4: 1.657
- N4-C5: 1.394
- C5:C6: 1.396
- C6:C7: 1.382
- C7:N8: 1.339
- N8:C9: 1.328
- C9:N10: 1.334
- S2-C11: 1.793
- C11-C12: 1.532
- C12-C13: 1.527
- C13-C14: 1.524
- C14-C15: 1.526
- C15-N16: 1.474
- N16-C17: 1.479
- C17-N18: 1.456
- N18-C19: 1.472
- C19-C20: 1.535
- C20-C21: 1.540
- C21-C22: 1.539
- C22-C23: 1.540
- N10:C5: 1.332
- C23-C11: 1.549
- C19-C15: 1.541
- C23-C19: 1.538

angle: value (degrees)
- O1-S2-O3: 121.7
- O1-S2-N4: 104.5
- O1-S2-C11: 109.6
- O3-S2-N4: 106.6
- O3-S2-C11: 108.2
- N4-S2-C11: 104.9
- S2-N4-C5: 124.4
- N4-C5-C6: 123.5
- N4-C5-N10: 114.3
- C6-C5-N10: 122.1
- C5-C6-C7: 115.8
- C6-C7-N8: 123.5
- C7-N8-C9: 115.1
- N8-C9-N10: 127.3

## O=S(=O)(Nc1ccncn1)[C@H]1CCC[C@H]2NCN[C@]23CCC[C@@H]13

bond: length (Å)
- O1=S2: 1.426
- S2=O3: 1.429
- S2-N4: 1.637
- N4-C5: 1.384
- C5:C6: 1.397
- C6:C7: 1.381
- C7:N8: 1.341
- N8:C9: 1.326
- C9:N10: 1.334
- S2-C11: 1.802
- C11-C12: 1.533
- C12-C13: 1.527
- C13-C14: 1.529
- C14-C15: 1.522
- C15-N16: 1.467
- N16-C17: 1.442
- C17-N18: 1.477
- N18-C19: 1.479
- C19-C20: 1.537
- C20-C21: 1.533
- C21-C22: 1.545
- C22-C23: 1.541
- N10:C5: 1.338
- C23-C11: 1.537
- C19-C15: 1.562
- C23-C19: 1.543

angle: value (degrees)
- O1-S2-O3: 120.1
- O1-S2-N4: 106.2
- O1-S2-C11: 107.8
- O3-S2-N4: 108.4
- O3-S2-C11: 106.6
- N4-S2-C11: 107.2
- S2-N4-C5: 129.3
- N4-C5-C6: 125.0
- N4-C5-N10: 113.6
- C6-C5-N10: 121.4
- C5-C6-C7: 116.1
- C6-C7-N8: 123.8
- C7-N8-C9: 114.7
- N8-C9-N10: 127.4

## O=S(=O)(Nc1ccncn1)[C@H]1CCC[C@H]2NCN[C@@]23CCC[C@H]13

bond: length (Å)
- O1=S2: 1.426
- S2=O3: 1.427
- S2-N4: 1.653
- N4-C5: 1.394
- C5:C6: 1.394
- C6:C7: 1.382
- C7:N8: 1.339
- N8:C9: 1.328
- C9:N10: 1.333
- S2-C11: 1.785
- C11-C12: 1.547
- C12-C13: 1.542
- C13-C14: 1.537
- C14-C15: 1.513
- C15-N16: 1.465
- N16-C17: 1.473
- C17-N18: 1.503
- N18-C19: 1.470
- C19-C20: 1.536
- C20-C21: 1.556
- C21-C22: 1.553
- C22-C23: 1.531
- N10:C5: 1.332
- C23-C11: 1.528
- C19-C15: 1.518
- C23-C19: 1.528

angle: value (degrees)
- O1-S2-O3: 121.2
- O1-S2-N4: 104.7
- O1-S2-C11: 109.8
- O3-S2-N4: 107.5
- O3-S2-C11: 107.6
- N4-S2-C11: 104.9
- S2-N4-C5: 124.6
- N4-C5-C6: 123.5
- N4-C5-N10: 114.3
- C6-C5-N10: 122.2
- C5-C6-C7: 115.8
- C6-C7-N8: 123.4
- C7-N8-C9: 115.0
- N8-C9-N10: 127.4

## C[C@H](O)[C@H](O)C1CCC1

bond: length (Å)
- C1-C2: 1.511
- C2-O3: 1.418
- C2-C4: 1.524
- C4-O5: 1.430
- C4-C6: 1.513
- C6-C7: 1.548
- C7-C8: 1.542
- C8-C9: 1.544
- C9-C6: 1.550

angle: value (degrees)
- C1-C2-O3: 107.5
- C1-C2-C4: 113.7
- O3-C2-C4: 110.3
- C2-C4-O5: 104.2
- C2-C4-C6: 115.1
- O5-C4-C6: 110.3
- C4-C6-C7: 119.8
- C4-C6-C9: 116.7
- C7-C6-C9: 87.9
- C6-C7-C8: 88.4
- C7-C8-C9: 88.3
- C8-C9-C6: 88.3

## C[C@H](O)[C@@H](O)C1CCC1

bond: length (Å)
- C1-C2: 1.515
- C2-O3: 1.432
- C2-C4: 1.521
- C4-O5: 1.418
- C4-C6: 1.511
- C6-C7: 1.547
- C7-C8: 1.545
- C8-C9: 1.545
- C9-C6: 1.545

angle: value (degrees)
- C1-C2-O3: 110.8
- C1-C2-C4: 113.5
- O3-C2-C4: 104.6
- C2-C4-O5: 109.4
- C2-C4-C6: 112.7
- O5-C4-C6: 108.3
- C4-C6-C7: 119.0
- C4-C6-C9: 118.5
- C7-C6-C9: 88.3
- C6-C7-C8: 88.1
- C7-C8-C9: 88.4
- C8-C9-C6: 88.2

## CC(=O)Nc1cccc(C(=O)OCC(F)(F)F)c1

bond: length (Å)
- C1-C2: 1.510
- C2=O3: 1.214
- C2-N4: 1.373
- N4-C5: 1.403
- C5:C6: 1.398
- C6:C7: 1.391
- C7:C8: 1.388
- C8:C9: 1.394
- C9-C10: 1.482
- C10=O11: 1.205
- C10-O12: 1.351
- O12-C13: 1.417
- C13-C14: 1.507
- C14-F15: 1.336
- C14-F16: 1.332
- C14-F17: 1.332
- C9:C18: 1.390
- C18:C5: 1.393

angle: value (degrees)
- C1-C2-O3: 122.5
- C1-C2-N4: 113.7
- O3-C2-N4: 123.8
- C2-N4-C5: 128.6
- N4-C5-C6: 123.5
- N4-C5-C18: 117.0
- C6-C5-C18: 119.5
- C5-C6-C7: 119.4
- C6-C7-C8: 121.5
- C7-C8-C9: 118.7
- C8-C9-C10: 122.3
- C8-C9-C18: 120.5
- C10-C9-C18: 117.1
- C9-C10-O11: 125.3